## Vibrations, computed (gas phase, harmonic)

### CN[C@@H]1CNC[C@H](CCc2cccc([C@@H](O)c3ccccc3)c2)C1, C21H28N2O

Vibrational wavenumbers, cm⁻¹: 21, 30, 46, 53, 60, 64, 91, 101, 117, 150, 166, 176, 211, 218, 226, 234, 260, 284, 296, 302, 345, 372, 384, 400, 408, 416, 422, 452, 469, 471, 490, 511, 548, 578, 601, 622, 634, 673, 707, 718, 738, 775, 782, 796, 804, 848, 855, 860, 879, 887, 913, 918, 922, 936, 939, 959, 975, 988, 989, 992, 1006, 1016, 1018, 1019, 1042, 1047, 1069, 1084, 1097, 1104, 1120, 1122, 1129, 1135, 1160, 1172, 1173, 1175, 1185, 1191, 1196, 1209, 1217, 1230, 1232, 1255, 1263, 1280, 1306, 1309, 1320, 1323, 1335, 1342, 1346, 1348, 1362, 1376, 1379, 1386, 1390, 1402, 1412, 1416, 1459, 1479, 1482, 1486, 1488, 1490, 1494, 1496, 1498, 1502, 1508, 1523, 1524, 1530, 1633, 1638, 1650, 1655, 2912, 2978, 2994, 3009, 3010, 3012, 3018, 3025, 3033, 3056, 3072, 3074, 3081, 3083, 3108, 3120, 3166, 3170, 3172, 3178, 3187, 3189, 3195, 3195, 3206, 3503, 3507, 3829
Zero-point energy: 1199 kJ/mol
Entropy at 298.15 K (vibrations below 60 cm^-1 counted as 60): 648.7 J/(mol K)
Rotational constants (GHz): 0.286, 0.222, 0.160

### CN[C@@H]1CNC[C@@](OCNO)(C(F)F)C[C@@H]1C#N, C10H18F2N4O2

Vibrational wavenumbers, cm⁻¹: 47, 78, 78, 91, 104, 113, 133, 148, 165, 178, 181, 215, 226, 244, 259, 292, 307, 335, 346, 367, 398, 416, 445, 462, 505, 512, 560, 562, 588, 644, 670, 710, 720, 774, 802, 820, 861, 873, 919, 929, 982, 1004, 1011, 1055, 1078, 1088, 1100, 1104, 1116, 1127, 1144, 1157, 1162, 1180, 1191, 1197, 1233, 1241, 1273, 1289, 1298, 1311, 1336, 1347, 1364, 1369, 1382, 1396, 1399, 1405, 1418, 1430, 1446, 1460, 1481, 1492, 1497, 1501, 1506, 1511, 1525, 1532, 1571, 2286, 3002, 3024, 3029, 3030, 3049, 3057, 3062, 3075, 3082, 3085, 3097, 3098, 3105, 3125, 3492, 3510, 3534, 3727
Zero-point energy: 791 kJ/mol
Entropy at 298.15 K (vibrations below 60 cm^-1 counted as 60): 565.2 J/(mol K)
Rotational constants (GHz): 0.550, 0.349, 0.260

### CN[C@@H]1CNCC[C@H](OC(F)(F)F)C1, C8H15F3N2O

Vibrational wavenumbers, cm⁻¹: 33, 54, 61, 75, 121, 157, 187, 211, 248, 265, 291, 317, 361, 396, 435, 452, 462, 509, 536, 552, 634, 650, 682, 738, 759, 830, 858, 886, 909, 929, 979, 1004, 1034, 1058, 1069, 1103, 1131, 1160, 1168, 1174, 1180, 1197, 1204, 1232, 1250, 1278, 1295, 1309, 1318, 1330, 1348, 1371, 1379, 1396, 1407, 1428, 1436, 1459, 1483, 1490, 1493, 1498, 1503, 1506, 1516, 1532, 2917, 2973, 2989, 3019, 3031, 3048, 3075, 3084, 3089, 3092, 3107, 3116, 3121, 3509, 3566
Zero-point energy: 640 kJ/mol
Entropy at 298.15 K (vibrations below 60 cm^-1 counted as 60): 491.6 J/(mol K)
Rotational constants (GHz): 1.014, 0.405, 0.322

### CN[C@@H]1CNCC[C@H]1Cc1cc(C(N)=O)nnn1, C11H18N6O

Vibrational wavenumbers, cm⁻¹: 16, 29, 46, 67, 77, 103, 139, 146, 170, 201, 206, 233, 262, 329, 331, 340, 356, 384, 398, 414, 445, 477, 486, 505, 550, 599, 620, 634, 665, 747, 763, 784, 793, 818, 828, 853, 917, 927, 946, 954, 963, 991, 1020, 1025, 1035, 1051, 1104, 1108, 1111, 1124, 1126, 1152, 1162, 1171, 1189, 1201, 1217, 1237, 1275, 1294, 1320, 1327, 1330, 1352, 1366, 1369, 1376, 1391, 1394, 1410, 1442, 1461, 1479, 1485, 1492, 1493, 1498, 1501, 1505, 1530, 1559, 1605, 1637, 1774, 2985, 2994, 2999, 3007, 3014, 3028, 3045, 3059, 3075, 3093, 3094, 3111, 3122, 3217, 3509, 3512, 3591, 3739
Zero-point energy: 798 kJ/mol
Entropy at 298.15 K (vibrations below 60 cm^-1 counted as 60): 557.1 J/(mol K)
Rotational constants (GHz): 0.867, 0.185, 0.173

### CN[C@@H]1CNCCC[C@@H]1NS(=O)(=O)[C@H]1CCCS1, C11H23N3O2S2

Vibrational wavenumbers, cm⁻¹: 30, 52, 59, 67, 95, 107, 121, 136, 172, 198, 203, 221, 242, 257, 278, 299, 303, 329, 356, 380, 422, 443, 463, 476, 501, 510, 532, 584, 601, 632, 683, 699, 725, 745, 780, 809, 823, 850, 871, 896, 907, 915, 917, 947, 980, 997, 1014, 1022, 1039, 1046, 1071, 1075, 1089, 1135, 1137, 1151, 1156, 1158, 1168, 1177, 1199, 1204, 1209, 1234, 1263, 1271, 1274, 1287, 1296, 1308, 1321, 1334, 1344, 1346, 1363, 1371, 1379, 1382, 1390, 1404, 1423, 1455, 1463, 1482, 1485, 1488, 1489, 1493, 1499, 1506, 1507, 1511, 1514, 1535, 2980, 2991, 3001, 3022, 3029, 3032, 3054, 3062, 3067, 3068, 3069, 3072, 3079, 3082, 3089, 3104, 3111, 3117, 3124, 3130, 3470, 3510, 3556
Zero-point energy: 938 kJ/mol
Entropy at 298.15 K (vibrations below 60 cm^-1 counted as 60): 576.0 J/(mol K)
Rotational constants (GHz): 0.495, 0.295, 0.254

### CN[C@@H]1CNCCC[C@H]1NS(=O)(=O)[C@@H]1CCCS1, C11H23N3O2S2

Vibrational wavenumbers, cm⁻¹: 21, 35, 43, 59, 76, 92, 114, 131, 165, 198, 209, 219, 244, 257, 279, 290, 314, 347, 361, 361, 377, 403, 483, 491, 500, 516, 526, 546, 605, 644, 673, 698, 724, 762, 774, 782, 828, 862, 870, 881, 890, 907, 916, 955, 980, 994, 995, 1044, 1059, 1066, 1067, 1070, 1078, 1125, 1134, 1152, 1158, 1162, 1171, 1188, 1196, 1204, 1208, 1243, 1262, 1266, 1273, 1279, 1306, 1327, 1330, 1341, 1345, 1362, 1372, 1375, 1380, 1396, 1398, 1425, 1431, 1447, 1466, 1479, 1482, 1488, 1491, 1493, 1499, 1503, 1507, 1509, 1514, 1525, 2931, 2961, 2975, 3004, 3027, 3031, 3045, 3052, 3066, 3067, 3072, 3074, 3075, 3079, 3101, 3104, 3110, 3120, 3126, 3141, 3543, 3548, 3559
Zero-point energy: 938 kJ/mol
Entropy at 298.15 K (vibrations below 60 cm^-1 counted as 60): 583.3 J/(mol K)
Rotational constants (GHz): 0.679, 0.209, 0.185